**Geometry, calculated (isolated molecules, Å, at the energy minimum)**

10
C3H4ClNO
H 0.1977 2.2068 1.2642
C -0.0413 -1.4580 -1.0999
H 0.3957 1.1746 -0.7914
O 0.3817 1.2643 1.2713
C -0.0608 0.7136 0.0825
Cl -1.8280 0.9675 -0.1384
H 1.2999 -0.8877 0.3953
N -0.2463 -1.9973 -2.1008
H -0.3418 -1.2127 0.9609
C 0.2432 -0.7711 0.1563
SMILES: N#CC[C@H](O)Cl

17
C4H9NO3
H 0.7640 1.2338 -1.5305
O 0.9365 0.3798 3.1103
C 0.6708 0.1475 -1.5868
O 2.6387 -0.9082 2.6928
C -0.4027 -0.3406 -0.6235
C -0.0773 0.0391 0.8070
H -2.5449 -0.1166 -0.3052
H -1.7431 1.3330 -0.9172
N 1.6093 -0.3541 2.4281
H -0.8506 -0.2887 1.4994
O 1.1598 -0.6257 1.1332
H -2.0425 -0.0275 -1.9934
H 0.0567 1.1165 0.9073
H 0.4106 -0.1128 -2.6119
C -1.7656 0.2436 -0.9761
H 1.6407 -0.2886 -1.3586
H -0.4604 -1.4304 -0.6748
SMILES: CC(C)CO[N+](=O)[O-]

20
C7H9NO3
O -1.2748 -2.5413 -3.0233
H 0.0799 2.3702 0.3311
C -0.8270 -1.2015 -1.1330
O -0.9306 -0.3892 -3.4423
H -0.0761 -1.9226 -0.8127
H 3.8590 1.5201 2.0538
N -0.2228 0.3530 0.6551
C 2.8300 1.5549 1.7939
H -0.8237 -1.5464 1.3182
O -0.3647 1.1356 -1.4536
H -0.3444 1.9398 1.9939
H -0.5333 -0.3535 2.5779
C -0.1783 -0.7307 1.6208
C -0.4477 0.1894 -0.6669
H 0.8390 -1.1009 1.7522
C -1.0284 -1.4321 -2.6326
C 0.2475 1.6489 1.1255
H -1.7596 -1.5042 -0.6559
H -0.7103 0.3982 -2.8903
C 1.6665 1.6123 1.4880
SMILES: C#CCN(C)C(=O)CC(=O)O

29
C9H13Cl2NO3S
C 0.8878 -0.7256 -0.6858
C 0.2753 0.5734 -1.1884
H 0.7244 -3.1340 0.8142
H 2.1622 2.6721 0.7556
H -1.4527 1.9134 -1.1889
C 2.3485 0.5189 0.7653
O -1.0930 -0.1430 1.6352
Cl 1.7836 -3.7645 -1.1802
C -0.1011 -1.8833 -0.7309
H 3.0703 0.5302 -0.0547
H -3.8262 -0.0007 1.0926
H 0.7950 -0.6401 1.3303
S -1.7281 0.9370 0.9248
O -2.0013 2.1568 1.6248
Cl 0.2053 0.6205 -2.9508
C 0.6307 1.8564 -0.4859
H -0.4042 -3.9511 -0.3186
H 1.6742 -0.9690 -1.4089
H 0.9115 1.8470 1.6602
C -3.2295 0.3211 0.2416
H 0.7905 2.7041 -1.1368
C 0.3888 -3.2199 -0.2145
H -2.9938 -0.5148 -0.4109
O -1.2259 -1.7636 -1.1558
N 1.5204 -0.6733 0.6223
H 2.9083 0.4417 1.6961
H -3.7305 1.1251 -0.2899
C -0.8043 1.3685 -0.5147
C 1.5137 1.7966 0.7526
SMILES: CS(=O)(=O)[C@H]1[C@H]2CCN[C@@H](C(=O)CCl)[C@@]12Cl